Heart of single atoms of C, C20, computed

Start (Å):
C (-0.02, 1.50, 0.06); C (0.60, 2.67, 0.05); C (1.88, 3.51, 0.06); C (3.24, 3.27, 0.08); C (4.39, 2.50, -0.10); C (4.69, 1.11, -0.02); C (4.26, -0.32, -0.00); C (3.38, -1.38, -0.07); C (2.37, -2.36, -0.06); C (1.21, -3.23, 0.00); C (0.29, -4.38, -0.02); C (-1.20, -3.25, -0.01); C (-2.29, -2.37, -0.04); C (-3.36, -1.47, 0.04); C (-4.17, -0.23, -0.06); C (-4.84, 1.19, 0.01); C (-4.24, 2.46, -0.03); C (-3.24, 3.31, -0.04); C (-1.94, 3.49, -0.14); C (-0.65, 2.79, -0.04)

Relaxed: C20
Energy released: 17.4 eV, ±2%

Relaxed positions (Å):
C (0.04, 4.10, 1.88); C (1.38, 3.91, 1.75); C (2.46, 3.42, 1.46); C (3.40, 2.57, 0.99); C (3.95, 1.60, 0.47); C (4.14, 0.41, -0.15); C (3.93, -0.67, -0.70); C (3.30, -1.74, -1.23); C (2.42, -2.51, -1.61); C (1.21, -3.05, -1.85); C (-0.01, -3.22, -1.91); C (-1.34, -3.03, -1.78); C (-2.42, -2.54, -1.49); C (-3.37, -1.68, -1.03); C (-3.91, -0.71, -0.51); C (-4.10, 0.48, 0.11); C (-3.89, 1.55, 0.66); C (-3.26, 2.62, 1.20); C (-2.38, 3.38, 1.58); C (-1.17, 3.93, 1.83)

---

Heart of single atoms of H, H20

Start (Å):
H (-0.01, 1.11, -0.01); H (0.48, 2.22, 0.03); H (1.46, 2.69, -0.02); H (2.48, 2.56, -0.05); H (3.43, 1.95, -0.07); H (3.63, 0.87, -0.01); H (3.18, -0.10, -0.11); H (2.56, -1.06, -0.05); H (1.74, -1.86, -0.02); H (0.99, -2.49, -0.10); H (0.24, -3.55, -0.07); H (-1.00, -2.48, 0.05); H (-1.80, -1.91, -0.06); H (-2.66, -1.01, 0.03); H (-3.32, -0.18, 0.02); H (-3.68, 0.75, 0.02); H (-3.43, 2.01, -0.12); H (-2.51, 2.67, -0.07); H (-1.49, 2.84, -0.07); H (-0.51, 2.20, -0.04)

Relaxed: 10 H2 (hydrogen)
Energy released: 1524 kJ/mol, ±2%

Relaxed positions (Å):
H (-1.52, 0.75, -0.05); H (1.55, 3.02, 0.08); H (1.56, 3.76, 0.14); H (4.72, 3.53, 0.01); H (5.46, 3.56, -0.03); H (5.10, 0.53, -0.02); H (5.19, -0.21, 0.02); H (2.93, -2.00, 0.24); H (2.85, -2.72, 0.12); H (0.95, -4.90, 0.09); H (0.98, -5.19, -0.59); H (-1.39, -3.44, -0.27); H (-1.97, -2.97, -0.27); H (-4.19, -1.17, 0.22); H (-4.29, -0.47, -0.01); H (-5.15, 2.26, -0.09); H (-5.87, 2.45, -0.07); H (-3.20, 4.28, -0.07); H (-2.59, 4.69, -0.11); H (-1.35, 1.47, -0.06)

---

Tree of single atoms of N, N12

Start (Å):
N 0.01 -0.01 -0.00
N 0.07 1.35 0.02
N 0.03 2.45 0.13
N 0.02 3.60 -0.09
N -0.02 4.89 0.01
N 0.14 6.14 0.01
N -2.54 2.54 0.00
N -1.32 2.29 -0.11
N 1.28 2.16 0.04
N 2.59 2.60 0.01
N -1.78 4.76 0.02
N 1.79 4.79 -0.02

Relaxed: 5 N2 (nitrogen) and 2 N
Energy released: 39.2 eV, ±2%

Relaxed positions (Å):
N -1.49 -1.12 -0.49
N -0.40 -1.02 -0.47
N -0.58 3.26 -0.58
N -0.31 3.75 -1.52
N 1.71 5.71 1.45
N 0.66 5.99 1.28
N -4.60 2.50 -0.36
N -3.75 2.03 -0.87
N 2.82 2.79 0.13
N 3.89 2.56 0.27
N -2.95 5.44 0.55
N 5.25 5.66 0.62